## Conformers of C[C@@H](c1cnncc1C(F)(F)C(N)=O)C(C)(C)C, calculated (gas phase, atoms numbered as in the SMILES, hydrogens last, ±0.4 kJ/mol)

conformer: shape | energy above the lowest (kJ/mol)
1: C1-C2-C3-C4 57°; C7-C8-C9-F10 22°; C8-C9-C12-N13 110°; C9-C12-N13-H25 9°; C1-C2-C15-C16 -179° | 0.0
2: C1-C2-C3-C4 60°; C7-C8-C9-F10 -1°; C8-C9-C12-N13 -149°; C9-C12-N13-H25 -173°; C1-C2-C15-C16 -59° | 0.4
3: C1-C2-C3-C4 59°; C7-C8-C9-F10 125°; C8-C9-C12-N13 -106°; C9-C12-N13-H25 -177°; C1-C2-C15-C16 -179° | 7.1